**Computed reaction energies (isolated molecules, 298.15 K, ±3 kJ/mol)**

reaction: heat of reaction (kJ/mol)
- O=C(CC(=O)c1ccncc1)c1ccccc1 + hydrogen ([H][H]) -> O=C(CC(O)c1ccncc1)c1ccccc1: -71.9
- O=C(CCO)CC(=O)C(F)F + methylamine (CN) -> CN=C(CC(=O)CCO)C(F)F + water (O): -14.9